## Heats of reaction (calculated, gas phase, 298.15 K, ±0.7 kcal/mol)

| reaction | reaction enthalpy (kcal/mol) |
| --- | --- |
| CC(C)(N)Cc1ccccc1 + ClCl (chlorine) ⇌ CC(C)(N)Cc1ccccc1Cl + Cl (hydrogen chloride) | -29.6 |